# Computed geometry (isolated molecules, Å, at the energy minimum)

28
C9H17NO
N -0.2108 0.6565 0.4424
H -0.8732 2.1381 2.7370
H -0.9032 2.0141 -0.9833
C -1.9382 0.2881 2.9050
C 0.3280 0.5882 1.8049
H 1.2725 1.1448 1.8620
C 0.3136 -0.2978 -0.4282
C 1.2463 -2.5823 -2.0093
H 0.4637 0.8313 -2.2060
H -2.5243 0.5666 3.7790
C 0.5888 -0.1350 -1.7356
H 0.5612 -0.4589 2.0047
O -2.7600 0.5348 1.7789
H 1.1525 -0.0029 -4.3285
H -0.1408 0.9866 3.8372
C 1.0479 -1.2165 -2.5999
H 0.4585 -1.2642 0.0378
H 1.9835 -2.5572 -1.2052
H -1.7087 -0.7816 2.9892
H 1.6404 -1.7728 -4.5527
C -0.6414 1.0804 2.8705
C -0.2939 2.0067 -0.0823
C 1.2942 -0.9853 -3.8990
H -0.7705 2.6491 0.6521
H 0.6976 2.4085 -0.3241
H -2.1925 0.4070 1.0087
H 1.5922 -3.2799 -2.7679
H 0.3165 -2.9665 -1.5873
SMILES: C=C(C)/C=C/N(C)CCCO

24
C11H11NO
C 0.3220 0.2158 -0.5360
C 2.4724 -0.4686 0.4774
C -1.5448 0.9232 -1.4678
H 1.6899 1.2683 -1.8653
H 0.6389 -2.7068 3.0281
C 0.6849 1.0280 -1.5677
C 2.5430 -1.9994 2.3373
H -3.4569 1.1914 0.4375
O -1.0403 0.1435 -0.4681
C 1.1559 -2.0806 2.3148
H -0.6531 -1.4280 1.3608
H -0.6327 2.1474 -3.0116
C -3.0274 1.0185 -1.5465
C -0.5279 1.4871 -2.1687
H -3.2897 2.6174 -0.3109
H -3.2808 1.5529 -2.4608
C 1.0762 -0.5456 0.4490
H 2.9894 0.1604 -0.2338
C 0.4245 -1.3603 1.3781
C 3.1981 -1.1907 1.4127
N -3.6739 1.6870 -0.4176
H -3.4539 0.0188 -1.6311
H 4.2765 -1.1204 1.4231
H 3.1097 -2.5595 3.0671
SMILES: NCc1ccc(-c2ccccc2)o1

18
C5H9ClN2S
H 0.3088 -0.8074 -0.4680
C 0.7991 2.3424 -2.0742
S -0.9615 0.9090 2.3548
C -0.7615 -2.6592 0.6312
C 0.3213 1.9502 -0.8951
H -0.6644 2.2541 -0.5643
H -1.2055 -3.5479 1.0595
H 0.3155 -2.7646 0.5547
C 1.0874 1.0739 0.0469
H 1.2271 1.5679 1.0062
N 0.3912 -0.1771 0.3163
H -1.9345 -1.5587 1.9701
Cl -1.3448 -2.6125 -1.1038
H 2.0633 0.8308 -0.3723
H 1.7844 2.0413 -2.4069
C -0.5341 -0.2915 1.2916
N -1.1183 -1.5300 1.3856
H 0.2266 2.9793 -2.7324
SMILES: C=CCNC(=S)NCCl